Geometry (calculated, gas phase, Å, at the energy minimum)

26
C9H15NS
C -1.5085 -1.3642 -1.3999
H 2.0876 0.0221 1.7952
C -1.0755 0.3794 1.8920
H -1.1392 0.6674 -2.1145
C 2.0659 1.2820 0.0553
H 0.2482 2.3247 -0.6274
H 2.6144 2.0661 0.5745
H -2.0053 0.9060 0.0782
H -1.9550 0.6119 2.4883
C 2.1859 -0.0896 0.7159
H -2.9024 -1.2683 0.1363
H 1.3189 -1.4571 -0.7225
C -0.5723 -0.1721 -1.7091
N -1.8997 -1.2192 0.0323
C -0.0611 0.1621 -0.3099
H 2.4272 1.2398 -0.9768
H -0.9820 -2.3100 -1.5318
H 3.1408 -0.5720 0.5157
S -0.0734 1.9016 1.7350
C -1.3802 0.0769 0.4429
H 0.5848 -1.5936 0.8584
H 0.2108 -0.4372 -2.4175
C 0.9985 -0.8810 0.1471
C 0.5606 1.5184 0.0337
H -2.3765 -1.3731 -2.0599
H -0.5122 -0.4210 2.3684

Structure: C1C[C@@H]2SC[C@@H]3NCC[C@]32C1